Geometry, computed (gas phase, Å, at the energy minimum)

C=NOC(=O)C[N+](=O)[O-], C3H4N2O4:

13
C3H4N2O4
C -0.4559 1.1879 2.1217
N -0.2468 0.7803 0.9377
O -1.2394 -0.1660 0.5873
C -1.0346 -0.7153 -0.6399
O -1.8293 -1.4972 -1.0646
C 0.1724 -0.2514 -1.4274
N 1.4532 -0.6095 -0.7494
O 2.4362 0.0359 -1.0606
O 1.4250 -1.5479 0.0291
H -1.2784 0.8248 2.7257
H 0.2414 1.9211 2.4968
H 0.1864 0.8207 -1.5827
H 0.1699 -0.7834 -2.3736

Rotational constants (GHz): 2.099, 1.565, 1.060

C=NOC(=O)Cc1ccc(Cl)cc1, C9H8ClNO2:

21
C9H8ClNO2
C -1.4308 -0.1241 -3.1369
N -0.9727 -0.7430 -2.1260
O 0.3847 -1.0538 -2.3514
C 1.0164 -1.6245 -1.2756
O 2.1617 -1.9380 -1.4229
C 0.2530 -1.7575 0.0188
C 0.2034 -0.4277 0.7370
C 1.3883 0.2074 1.1078
C 1.3646 1.4274 1.7711
C 0.1403 2.0125 2.0658
Cl 0.1009 3.5318 2.8959
C -1.0513 1.4002 1.7058
C -1.0109 0.1815 1.0378
H -0.8226 0.1109 -4.0022
H -2.4709 0.1597 -3.0851
H 0.8067 -2.4849 0.6084
H -0.7526 -2.1232 -0.1611
H 2.3385 -0.2534 0.8704
H 2.2808 1.9211 2.0584
H -1.9929 1.8731 1.9426
H -1.9348 -0.2957 0.7416

Rotational constants (GHz): 1.384, 0.357, 0.317